**Calculated reaction thermochemistry (isolated molecules, 298.15 K, ±0.5 kcal/mol)**

| reaction | type | reaction enthalpy (kcal/mol) |
| --- | --- | --- |
| C=C(C)O + ClCl → C=C(O)CCl + Cl | chlorination of a saturated carbon | -25.9 |
| C=C(C)O + C → C=CO + CC | exchange of groups with methane | 8.1 |
| CNC1CC1S(N)(=O)=O + ClCl → CNC1CC1(Cl)S(N)(=O)=O + Cl | chlorination of a saturated carbon | -24.9 |
| CNC1CC1S(N)(=O)=O + [H][H] → CNC(C)CS(N)(=O)=O | opening of the three-membered ring with hydrogen | -36.1 |
| N#CCCC(=O)O → CCC#N + O=C=O | loss of carbon dioxide | -7.7 |
| N#CCCC(=O)O + O → NC(=O)CCC(=O)O | addition of water to the C≡N bond | -19.0 |
| CSCOCCl + OO → CS(=O)COCCl + O | oxidation of the sulfur atom with hydrogen peroxide | -49.0 |
| CSCOCCl + ClCl → CSCOC(Cl)Cl + Cl | chlorination of a saturated carbon | -26.4 |
| CS(=O)C1C2C=CC21 + ClCl → CS(=O)C1C2C=CC21Cl + Cl | chlorination of a saturated carbon | -26.6 |
| CS(=O)C1C2C=CC21 + BrBr → CS(=O)C1C2C(Br)C(Br)C21 | addition of bromine to the C=C bond | -43.6 |
| CC(C)C=C[N+](=O)[O-] + C → CC=C[N+](=O)[O-] + CCC | exchange of groups with methane | 4.0 |
| CC(C)C=C[N+](=O)[O-] + [H][H] → CC(C)CC[N+](=O)[O-] | hydrogenation of the C=C bond | -29.7 |
| NCCC(C=O)C=O + [H][H] → NCCC(C=O)CO | hydrogenation of the C=O bond | -20.0 |
| NCCC(C=O)C=O + NO → NCCC(C=O)C=NO + O | oxime formation | -13.9 |
| O=CC=CC(O)S + ClCl → O=CC=CC(O)(S)Cl + Cl | chlorination of a saturated carbon | -29.7 |
| O=CC=CC(O)S → O=CC=CC(=O)S + [H][H] | loss of hydrogen from the alcohol | 10.8 |
| NC1CN(CO)CCO1 + ClCl → NC1CN(CO)CC(Cl)O1 + Cl | chlorination of a saturated carbon | -32.7 |
| NC1CN(CO)CCO1 → NC1CN(C=O)CCO1 + [H][H] | loss of hydrogen from the alcohol | 1.9 |
| OCN1C=CC=CC1 + O → OCN1C=CC(O)CC1 | addition of water to the C=C bond | -9.2 |
| OCN1C=CC=CC1 + Br → OCN1CC=CCC1Br | addition of hydrogen bromide to the C=C bond | -17.4 |
| O=CC(O)CO + ClCl → O=CC(O)(Cl)CO + Cl | chlorination of a saturated carbon | -33.0 |
| O=CC(O)CO + NO → OCC(O)C=NO + O | oxime formation | -11.8 |
| CCCC(=S)CCl + ClCl → S=C(CCl)CCCCl + Cl | chlorination of a saturated carbon | -28.6 |
| CCCC(=S)CCl + C → CCCC=S + CCCl | exchange of groups with methane | 5.2 |